Electron affinities of radicals, calculated (isolated molecules, 298.15 K, machine-learned potential, ±0.5 kcal/mol):

| radical | anion | electron affinity (kcal/mol) |
| --- | --- | --- |
| [CH2]S(=O)(=O)c1ccc(C)cc1 | [CH2-]S(=O)(=O)c1ccc(C)cc1 | 53.3 |